## Calculated enthalpies of isomers (gas phase, 298.15 K, machine-learned potential, ±0.01 eV)

### C16H22N4

isomer,relative enthalpy (eV)
c1cc(/N=N/[C@@]23CCC[C@@H]2[C@H]2NCC[C@@H]2CC3)ccn1,0.000
c1cc(/N=N/[C@@]23CCC[C@@H]2[C@@H]2NCC[C@@H]2CC3)ccn1,0.008
c1cc(/N=N/[C@@]23CCC[C@H]2[C@H]2NCC[C@H]2CC3)ccn1,0.060
c1cc(/N=N/[C@@]23CCC[C@H]2[C@@H]2NCC[C@H]2CC3)ccn1,0.078

### C11H17NO

isomer,relative enthalpy (eV)
CC#C[C@H]1CC[C@@H](NC(C)=O)CC1,0.000
CC#C[C@H]1CC[C@H](NC(C)=O)CC1,0.006

### C8H17NSi

isomer,relative enthalpy (eV)
C[Si](C)(C)[C@@H]1CN[C@@H]2C[C@H]12,0.000
C[Si](C)(C)[C@@H]1CN[C@H]2C[C@H]21,0.020